Isomers (computed, isolated molecules, 298.15 K)

**C7H13NO2 (±0.2 kcal/mol)**

isomer: ΔH relative to the lowest isomer listed (kcal/mol)
NC(=O)[C@H]1CCC[C@H](O)C1: 0.7
NC(=O)[C@H]1CCC[C@@H](O)C1: 0.0

**C13H10N8O2 (±1 kcal/mol)**

C=CN(O)c1cc2nncnc2cc1C(=O)Nc1ccnnn1: 91.4
O=C(Nc1nc2nccc(Cc3cnn[nH]3)c2o1)n1ccnc1: 0.0